Proton affinities (calculated, isolated molecules, 298.15 K, from a machine-learned potential, ±2 kJ/mol):

CN=C(C)C

ion formed: atom; proton affinity (kJ/mol)
C[NH+]=C(C)C: N; 966

NS(=O)(=O)c1nnno1

NS(=O)(=O)c1[nH+]nno1: N; 782
NS(=O)(=O)c1n[nH+]no1: N; 735
NS(=O)(=[OH+])c1nnno1: O; 704
NS(=O)(=O)c1nn[nH+]o1: N; 694

CC(C)(C)CN=CCF

CC(C)(C)C[NH+]=CCF: N; 936

C#CC1C=N1

C#CC1C=[NH+]1: N; 795

N#Cc1ccc(CNC(=O)CN)cc1

N#Cc1ccc(CNC(=O)C[NH3+])cc1: N; 907
N#Cc1ccc(CNC(=[OH+])CN)cc1: O; 905
[NH+]#Cc1ccc(CNC(=O)CN)cc1: N; 831

O=C1CCCC1CCO

OCCC1CCCC1=[OH+]: O; 905